Calculated conformers (isolated molecules, atoms numbered as in the SMILES, hydrogens last, machine-learned potential, ±0.1 kcal/mol)

**S[C@H]1C=CCC[C@H]1Oc1ccccc1**

conformer,shape,relative energy (kcal/mol)
1,H15-S1-C2-C3 168°; C6-C7-O8-C9 -171°; C7-O8-C9-C10 -167°,0.00
2,H15-S1-C2-C3 -69°; C6-C7-O8-C9 -76°; C7-O8-C9-C10 -7°,0.55
3,H15-S1-C2-C3 -69°; C6-C7-O8-C9 -72°; C7-O8-C9-C10 166°,0.58
4,H15-S1-C2-C3 -43°; C6-C7-O8-C9 -169°; C7-O8-C9-C10 13°,1.14
5,H15-S1-C2-C3 -67°; C6-C7-O8-C9 -93°; C7-O8-C9-C10 -61°,1.52

**S[C@H]1C=CCC[C@@H]1Oc1ccccc1**

conformer,shape,relative energy (kcal/mol)
1,H15-S1-C2-C3 -53°; C6-C7-O8-C9 164°; C7-O8-C9-C10 -3°,0.00
2,H15-S1-C2-C3 160°; C6-C7-O8-C9 165°; C7-O8-C9-C10 -6°,0.56
3,H15-S1-C2-C3 179°; C6-C7-O8-C9 78°; C7-O8-C9-C10 -177°,0.60
4,H15-S1-C2-C3 50°; C6-C7-O8-C9 163°; C7-O8-C9-C10 -180°,1.49

**C#CN1CCC(Cl)CC1**

conformer,shape,relative energy (kcal/mol)
1,differs in other angles,0.00
2,differs in other angles,0.02
3,differs in other angles,0.36
4,differs in other angles,6.11
5,differs in other angles,6.53